## Calculated bond dissociation enthalpies (gas phase, 298.15 K, some bonds left out, from a machine-learned potential, ±2 kJ/mol)

### C=CCCC(=C=O)C1CO1

| bond | radicals formed | bond dissociation enthalpy (kJ/mol) |
| --- | --- | --- |
| C-C | [CH2]C=C + [CH2]C(=C=O)C1CO1 | 270.6 |
| C-H | C=C[CH]CC(=C=O)C1CO1 + [H] | 357.3 |
| C-H | C=CC[CH]C(=C=O)C1CO1 + [H] | 373.2 |
| C-C | [CH2]CC=C + O=C=[C]C1CO1 | 376.6 |
| C-C | C=CCC[C]=C=O + [CH]1CO1 | 400.3 |
| C-H | C=CCCC(=C=O)[C]1CO1 + [H] | 408.8 |
| C-C | [CH]=C + [CH2]CC(=C=O)C1CO1 | 421.2 |
| C-H | C=CCCC(=C=O)C1[CH]O1 + [H] | 431.1 |
| C-H | C=[C]CCC(=C=O)C1CO1 + [H] | 453.1 |
| C-H | [CH]=CCCC(=C=O)C1CO1 + [H] | 467.2 |

### C=CCCC=C=O

| bond | radicals formed | bond dissociation enthalpy (kJ/mol) |
| --- | --- | --- |
| C-C | [CH2]C=C + [CH2]C=C=O | 266.4 |
| C-H | C=C[CH]CC=C=O + [H] | 360.5 |
| C-H | C=CC[CH]C=C=O + [H] | 373.1 |
| C-C | [CH2]CC=C + [CH]=C=O | 386.6 |
| C-C | [CH]=C + [CH2]CC=C=O | 422.1 |
| C-H | C=CCC[C]=C=O + [H] | 422.3 |
| C-H | C=[C]CCC=C=O + [H] | 451.0 |
| C-H | [CH]=CCCC=C=O + [H] | 465.7 |

### CC#CC(=C=O)CCN

| bond | radicals formed | bond dissociation enthalpy (kJ/mol) |
| --- | --- | --- |
| C-C | [CH2]C(=C=O)C#CC + [CH2]N | 309.6 |
| C-C | CC#C[C]=C=O + [CH2]CN | 342.8 |
| C-N | [CH2]CC(=C=O)C#CC + [NH2] | 365.2 |
| C-H | [CH2]C#CC(=C=O)CCN + [H] | 369.1 |
| C-H | CC#CC(=C=O)[CH]CN + [H] | 381.7 |
| C-H | CC#CC(=C=O)C[CH]N + [H] | 386.5 |
| N-H | CC#CC(=C=O)CC[NH] + [H] | 420.1 |
| C-C | [CH3] + [C]#CC(=C=O)CCN | 464.6 |
| C-C | [C]#CC + NCC[C]=C=O | 528.0 |

### CC#CC(=C=O)COc1ccccc1

| bond | radicals formed | bond dissociation enthalpy (kJ/mol) |
| --- | --- | --- |
| C-O | [CH2]C(=C=O)C#CC + [O]c1ccccc1 | 236.7 |
| C-C | CC#C[C]=C=O + [CH2]Oc1ccccc1 | 325.5 |
| C-H | [CH2]C#CC(=C=O)COc1ccccc1 + [H] | 370.3 |
| C-H | CC#CC(=C=O)[CH]Oc1ccccc1 + [H] | 382.6 |
| C-O | CC#CC(=C=O)C[O] + [c]1ccccc1 | 426.7 |
| C-H | CC#CC(=C=O)COc1[c]cccc1 + [H] | 464.3 |
| C-H | CC#CC(=C=O)COc1c[c]ccc1 + [H] | 470.9 |
| C-H | CC#CC(=C=O)COc1cc[c]cc1 + [H] | 475.6 |
| C-C | [CH3] + [C]#CC(=C=O)COc1ccccc1 | 478.3 |
| C-C | [C]#CC + O=C=[C]COc1ccccc1 | 529.1 |

### CC#CC(C)=C=O

| bond | radicals formed | bond dissociation enthalpy (kJ/mol) |
| --- | --- | --- |
| C-C | CC#C[C]=C=O + [CH3] | 336.8 |
| C-H | [CH2]C#CC(C)=C=O + [H] | 368.0 |
| C-H | [CH2]C(=C=O)C#CC + [H] | 384.2 |
| C-C | [CH3] + [C]#CC(C)=C=O | 476.8 |
| C-C | [C]#CC + C[C]=C=O | 523.7 |

### CC#CCC(=C=O)NC(C)=O

| bond | radicals formed | bond dissociation enthalpy (kJ/mol) |
| --- | --- | --- |
| C-C | [CH2]C#CC + CC(=O)N[C]=C=O | 286.6 |
| C-N | CC#CCC([NH])=C=O + C[C]=O | 317.9 |
| C-C | CC#CCC(=C=O)N[C]=O + [CH3] | 377.7 |
| C-H | [CH2]C#CCC(=C=O)NC(C)=O + [H] | 381.7 |
| C-N | CC#CC[C]=C=O + CC([NH])=O | 397.1 |
| C-C | [CH3] + [C]#CCC(=C=O)NC(C)=O | 524.7 |

### CC#CCC(=C=O)Oc1ccccc1

| bond | radicals formed | bond dissociation enthalpy (kJ/mol) |
| --- | --- | --- |
| C-O | CC#CC[C]=C=O + [O]c1ccccc1 | 251.9 |
| C-O | CC#CCC([O])=C=O + [c]1ccccc1 | 276.6 |
| C-C | [CH2]C#CC + O=C=[C]Oc1ccccc1 | 298.3 |
| C-H | CC#C[CH]C(=C=O)Oc1ccccc1 + [H] | 328.8 |
| C-H | [CH2]C#CCC(=C=O)Oc1ccccc1 + [H] | 381.2 |
| C-C | [C]#CC + [CH2]C(=C=O)Oc1ccccc1 | 427.1 |
| C-H | CC#CCC(=C=O)Oc1c[c]ccc1 + [H] | 468.7 |
| C-H | CC#CCC(=C=O)Oc1[c]cccc1 + [H] | 474.1 |
| C-H | CC#CCC(=C=O)Oc1cc[c]cc1 + [H] | 475.6 |
| C-C | [CH3] + [C]#CCC(=C=O)Oc1ccccc1 | 526.3 |

### CC#CCC(=C=O)c1ccc(C)cc1

| bond | radicals formed | bond dissociation enthalpy (kJ/mol) |
| --- | --- | --- |
| C-C | [CH2]C#CC + Cc1ccc([C]=C=O)cc1 | 298.2 |
| C-H | CC#C[CH]C(=C=O)c1ccc(C)cc1 + [H] | 337.0 |
| C-H | [CH2]c1ccc(C(=C=O)CC#CC)cc1 + [H] | 371.9 |
| C-H | [CH2]C#CCC(=C=O)c1ccc(C)cc1 + [H] | 382.7 |
| C-C | CC#CCC(=C=O)c1cc[c]cc1 + [CH3] | 433.7 |
| C-C | CC#CC[C]=C=O + Cc1cc[c]cc1 | 450.6 |
| C-H | CC#CCC(=C=O)c1c[c]c(C)cc1 + [H] | 470.0 |
| C-H | CC#CCC(=C=O)c1[c]cc(C)cc1 + [H] | 470.6 |
| C-C | [C]#CC + [CH2]C(=C=O)c1ccc(C)cc1 | 473.5 |
| C-C | [CH3] + [C]#CCC(=C=O)c1ccc(C)cc1 | 528.1 |